## Calculated geometry and vibrations (isolated molecules, Å, at the energy minimum)

### CCOC[C@H](CC(=O)OC)[C@@H]1CC[C@H](Br)[C@H]1C=O, C13H21BrO4

Vibrational wavenumbers, cm⁻¹: 16, 24, 30, 37, 63, 67, 80, 82, 109, 134, 136, 153, 156, 183, 195, 226, 247, 249, 255, 295, 338, 339, 391, 397, 448, 456, 506, 527, 581, 628, 666, 713, 760, 823, 826, 875, 898, 905, 918, 948, 970, 983, 997, 1022, 1039, 1050, 1061, 1091, 1097, 1120, 1137, 1154, 1159, 1175, 1179, 1185, 1191, 1198, 1212, 1221, 1243, 1251, 1261, 1282, 1295, 1306, 1308, 1329, 1342, 1345, 1360, 1375, 1387, 1394, 1411, 1418, 1420, 1452, 1470, 1481, 1493, 1496, 1497, 1508, 1509, 1510, 1526, 1541, 1782, 1787, 2892, 2983, 2999, 3016, 3033, 3038, 3047, 3050, 3058, 3063, 3064, 3065, 3066, 3080, 3109, 3118, 3128, 3131, 3134, 3146, 3181
Zero-point energy: 207.4 kcal/mol
Entropy at 298.15 K (vibrations below 60 cm^-1 counted as 60): 633.2 J/(mol K)
Rotational constants (GHz): 0.441, 0.157, 0.133

39
CCOC[C@H](CC(=O)OC)[C@@H]1CC[C@H](Br)[C@H]1C=O C13H21BrO4
C -0.152 -1.472 2.776
C -0.646 0.103 -0.220
H -1.524 4.927 1.213
C -0.381 -1.332 0.250
H -0.562 -3.776 1.569
C -1.066 -1.673 1.601
C 0.122 0.397 -1.501
C -0.492 4.801 0.898
H 2.086 1.657 -2.632
H -1.711 0.200 -0.454
H -0.780 0.907 1.797
C 3.744 0.427 -2.003
H 0.168 5.428 1.487
C -1.438 -3.141 1.432
O -1.650 2.781 -0.290
H 0.726 -2.148 2.791
H 0.776 1.155 1.038
O -0.310 -0.653 3.647
C -0.296 1.137 0.846
Br -2.714 -3.752 2.760
C -0.908 -2.399 -0.753
H -2.046 -4.248 -0.346
H 3.943 -0.613 -1.755
O 1.505 0.253 -1.244
C -0.755 2.522 0.476
H 4.380 0.713 -2.840
H -1.344 -1.937 -1.636
H -2.931 -2.752 -0.041
C -1.949 -3.225 0.009
H 4.003 1.043 -1.144
H -0.098 1.415 -1.839
H 2.018 -0.008 -3.222
C 2.291 0.615 -2.362
H -0.410 5.042 -0.158
H -0.178 -0.286 -2.304
H 0.699 -1.450 0.364
H -1.972 -1.080 1.744
O -0.059 3.458 1.138
H -0.090 -3.035 -1.092

### CCOC[C@H](CC(=O)OC)[C@@H]1CC[C@H](Br)[C@@H]1C=O, C13H21BrO4

Vibrational wavenumbers, cm⁻¹: 26, 40, 44, 52, 61, 71, 87, 103, 110, 131, 138, 155, 170, 184, 204, 218, 234, 253, 256, 296, 311, 355, 391, 422, 444, 470, 516, 563, 616, 638, 748, 760, 795, 812, 823, 861, 883, 890, 909, 927, 944, 968, 988, 1000, 1026, 1031, 1043, 1066, 1094, 1110, 1134, 1144, 1173, 1175, 1180, 1183, 1191, 1214, 1222, 1232, 1244, 1249, 1278, 1286, 1299, 1305, 1309, 1323, 1326, 1349, 1362, 1388, 1398, 1403, 1412, 1418, 1430, 1454, 1474, 1488, 1490, 1492, 1494, 1507, 1509, 1510, 1519, 1536, 1763, 1785, 2953, 2976, 2985, 3014, 3018, 3050, 3057, 3058, 3063, 3064, 3073, 3078, 3087, 3105, 3111, 3118, 3130, 3132, 3135, 3145, 3177
Zero-point energy: 207.9 kcal/mol
Entropy at 298.15 K (vibrations below 60 cm^-1 counted as 60): 626.6 J/(mol K)
Rotational constants (GHz): 0.567, 0.162, 0.153

39
CCOC[C@H](CC(=O)OC)[C@@H]1CC[C@H](Br)[C@@H]1C=O C13H21BrO4
H 0.710 -2.461 0.866
H -3.778 1.362 1.556
O 0.754 0.642 -2.169
O 1.949 -1.255 -2.142
C -3.370 0.059 -0.964
H 2.828 -0.024 -3.565
H 2.901 -1.914 1.502
H -0.923 1.021 2.329
H -0.242 1.026 0.102
H -1.141 -1.230 -2.058
H 3.302 0.293 -1.890
H -3.936 0.243 -1.892
C -2.782 1.786 1.442
C -0.700 -1.051 0.048
C -0.289 -1.386 -1.395
H -2.165 -0.201 2.064
H 3.881 -1.187 -2.709
C 3.061 -0.485 -2.609
H -1.732 1.193 -1.712
O -3.731 -0.799 -0.191
H -2.693 2.625 2.129
H -1.555 -1.689 0.281
H -0.006 -2.435 -1.456
H -1.793 2.961 -0.098
C -1.126 0.404 0.244
H 0.027 -1.345 2.060
C 0.836 -0.538 -1.928
C -1.708 0.696 1.647
Br -4.158 3.115 -0.740
C -2.171 0.950 -0.744
O 1.497 -0.556 0.851
C -2.587 2.225 -0.002
H 4.049 0.020 0.434
C 3.696 0.092 1.461
H 4.531 -0.116 2.128
C 2.574 -0.887 1.704
H 2.240 -0.845 2.747
H 3.354 1.110 1.638
C 0.397 -1.422 1.031

### C=CO[C@H](O)/C=C\S, C5H8O2S

Vibrational wavenumbers, cm⁻¹: 49, 107, 124, 193, 231, 256, 321, 373, 391, 464, 573, 594, 662, 704, 715, 757, 856, 948, 957, 966, 988, 1002, 1059, 1135, 1220, 1232, 1276, 1348, 1364, 1411, 1443, 1451, 1655, 1684, 2703, 3039, 3181, 3184, 3205, 3212, 3278, 3809
Zero-point energy: 77.4 kcal/mol
Entropy at 298.15 K (vibrations below 60 cm^-1 counted as 60): 391.7 J/(mol K)
Rotational constants (GHz): 4.118, 0.841, 0.757

16
C=CO[C@H](O)/C=C\S C5H8O2S
C -0.145 0.074 0.062
C 1.943 0.800 0.896
S -2.542 -1.786 -1.148
O 0.596 1.001 0.819
H -1.775 1.084 1.140
H 2.374 1.472 1.623
H -0.365 0.989 -1.623
H 0.189 -0.937 0.311
C -1.579 0.290 0.434
H -3.599 -0.249 0.325
C 2.680 -0.077 0.216
O 0.097 0.203 -1.318
H -1.297 -1.575 -1.593
H 3.736 -0.120 0.428
C -2.595 -0.450 -0.022
H 2.281 -0.720 -0.550

### FC(F)(F)[C@H]1CCCc2cnncc2S1, C9H9F3N2S

Vibrational wavenumbers, cm⁻¹: 47, 52, 93, 131, 157, 214, 225, 235, 292, 325, 329, 378, 414, 437, 460, 474, 547, 550, 568, 608, 694, 740, 747, 779, 815, 868, 869, 911, 925, 956, 964, 1024, 1042, 1066, 1122, 1127, 1143, 1161, 1180, 1216, 1235, 1259, 1266, 1283, 1310, 1319, 1332, 1358, 1387, 1397, 1411, 1474, 1482, 1491, 1496, 1575, 1598, 3033, 3038, 3048, 3078, 3087, 3092, 3102, 3174, 3194
Zero-point energy: 110.7 kcal/mol
Entropy at 298.15 K (vibrations below 60 cm^-1 counted as 60): 467.2 J/(mol K)
Rotational constants (GHz): 1.085, 0.350, 0.298

24
FC(F)(F)[C@H]1CCCc2cnncc2S1 C9H9F3N2S
C 1.943 -2.385 -0.165
H 2.401 0.375 -0.488
N -3.662 1.003 0.126
H 0.483 0.912 1.833
F 1.261 -3.507 -0.387
H 0.346 -1.457 0.832
H 2.565 -0.225 1.156
H 0.489 1.913 -1.044
H 1.711 2.001 1.227
C -2.625 -0.743 -0.940
H -2.750 -1.705 -1.419
H -2.499 2.553 0.749
S 0.039 -1.012 -1.495
F 2.689 -2.589 0.928
C 1.031 -1.185 0.028
C -1.354 -0.172 -0.822
C 0.015 1.832 -0.062
N -3.740 -0.177 -0.490
F 2.780 -2.209 -1.192
C -1.265 1.069 -0.211
C 1.012 1.219 0.928
C 1.840 0.056 0.392
H -0.231 2.843 0.265
C -2.478 1.591 0.253

### C#C[C@@H]1CC[C@H](C=C)CC1, C10H14

Vibrational wavenumbers, cm⁻¹: 67, 69, 142, 177, 226, 280, 316, 332, 381, 437, 454, 506, 513, 644, 645, 645, 693, 797, 815, 828, 921, 937, 949, 953, 960, 1023, 1038, 1061, 1074, 1092, 1105, 1164, 1179, 1211, 1263, 1293, 1314, 1323, 1326, 1340, 1357, 1363, 1378, 1389, 1404, 1469, 1486, 1496, 1497, 1509, 1688, 2169, 3011, 3019, 3020, 3041, 3042, 3045, 3079, 3081, 3091, 3094, 3139, 3151, 3233, 3464
Zero-point energy: 133.3 kcal/mol
Entropy at 298.15 K (vibrations below 60 cm^-1 counted as 60): 407.4 J/(mol K)
Rotational constants (GHz): 2.759, 0.750, 0.729

24
C#C[C@@H]1CC[C@H](C=C)CC1 C10H14
C 0.793 -0.150 1.360
H 0.229 -0.311 2.283
C 2.233 -2.306 -1.081
H 0.638 -2.244 0.926
C 0.481 -1.302 0.395
H 1.384 -0.438 -1.441
C -0.993 -1.230 -0.028
H 2.284 -3.190 -0.458
H -1.947 4.575 -1.054
C 1.402 -1.305 -0.789
C 0.419 1.214 0.789
H -0.827 0.322 -1.530
H 0.622 1.998 1.519
H 1.023 1.442 -0.093
H -1.613 -1.425 0.852
C -1.374 0.129 -0.604
H -1.208 -2.017 -0.752
H 2.881 -2.269 -1.945
H -2.435 0.148 -0.857
C -1.424 2.559 -0.159
H 1.851 -0.167 1.625
C -1.061 1.253 0.390
H -1.659 1.085 1.292
C -1.700 3.631 -0.638

### Nc1ncccc1/N=N/[C@H]1CSc2cccc(C(=O)O)c21, C14H12N4O2S

Vibrational wavenumbers, cm⁻¹: 16, 26, 38, 46, 85, 88, 150, 166, 186, 191, 195, 256, 270, 320, 343, 356, 361, 398, 411, 432, 466, 480, 489, 544, 557, 577, 588, 602, 612, 653, 663, 688, 693, 736, 753, 772, 780, 782, 811, 830, 853, 864, 903, 931, 949, 980, 989, 998, 1018, 1026, 1057, 1089, 1099, 1125, 1141, 1169, 1175, 1198, 1218, 1224, 1232, 1259, 1299, 1309, 1313, 1326, 1345, 1375, 1386, 1462, 1466, 1477, 1498, 1503, 1527, 1589, 1621, 1625, 1628, 1658, 1795, 3072, 3119, 3140, 3170, 3190, 3200, 3205, 3223, 3232, 3544, 3718, 3778
Zero-point energy: 155.4 kcal/mol
Entropy at 298.15 K (vibrations below 60 cm^-1 counted as 60): 566.5 J/(mol K)
Rotational constants (GHz): 0.463, 0.187, 0.159

33
Nc1ncccc1/N=N/[C@H]1CSc2cccc(C(=O)O)c21 C14H12N4O2S
H 0.082 -4.300 1.595
N -0.028 0.386 -0.648
H 4.265 1.207 2.094
S 3.002 1.677 -0.563
C -4.670 1.786 -1.062
H 3.894 -0.654 3.687
H 1.559 1.241 -2.447
C -3.214 0.209 -2.063
H 2.869 0.046 -2.320
H 1.000 -1.219 -1.529
N -0.959 0.024 -1.404
C 1.947 -0.578 0.340
C 2.457 -1.645 2.447
N -1.594 2.193 0.559
O 0.031 -2.732 -0.011
C 1.228 -0.319 -0.963
C 1.741 -1.622 1.246
H -2.974 -0.583 -2.759
H -1.881 2.956 1.142
H 2.303 -2.460 3.136
C 3.351 -0.628 2.753
N -3.730 2.244 -0.242
C -2.200 0.658 -1.224
H -0.652 1.840 0.533
H -5.637 2.264 -0.970
C 2.133 0.622 -1.762
C 3.562 0.419 1.864
O 0.757 -3.671 1.881
H -5.283 0.441 -2.628
C 2.861 0.429 0.662
C -4.476 0.769 -1.991
C 0.761 -2.697 0.947
C -2.504 1.698 -0.301